Tautomeric equilibria, calculated (isolated molecules, 298.15 K, ±0.4 kcal/mol):

tautomer A,tautomer B,ΔH (A to B) (kcal/mol),ΔG (A to B) (kcal/mol)
CP(C)CC=S,CP(C)C=CS,-0.6,-0.7
CCCC(=O)CC(=O)O,CCC=C(O)CC(=O)O,8.6,8.4
CCCC(=O)CC(=O)O,CCCC(O)=CC(=O)O,-2.6,-2.0
CCCC(=O)CC(=O)O,CCC=C(O)C=C(O)O,27.5,27.2
CCCC(=O)CC(=O)O,CCCC(=O)C=C(O)O,4.4,5.1